Conformers (computed, gas phase, atoms numbered as in the SMILES, hydrogens last, ±0.1 kcal/mol)

NN(O)C(=O)O:

conformer	shape	ΔE (kcal/mol)
1	H7-N1-N2-O3 -40°; N1-N2-O3-H9 144°; N1-N2-C4-O5 -148°; N2-C4-O6-H10 -11°; hydrogen bond O3-H···O5 1.96 Å	0.00
2	H7-N1-N2-O3 111°; N1-N2-O3-H9 32°; N1-N2-C4-O5 32°; N2-C4-O6-H10 9°; hydrogen bond N1-H···O5 2.15 Å; hydrogen bond O6-H···O3 1.95 Å	2.82
3	H7-N1-N2-O3 -139°; N1-N2-O3-H9 44°; N1-N2-C4-O5 26°; N2-C4-O6-H10 -175°; hydrogen bond N1-H···O5 2.15 Å	4.70
4	H7-N1-N2-O3 130°; N1-N2-O3-H9 153°; N1-N2-C4-O5 -152°; N2-C4-O6-H10 175°; hydrogen bond O3-H···O5 1.99 Å	5.13

NN(Oc1ccccc1)C(=O)O:

conformer	shape	ΔE (kcal/mol)
1	H13-N1-N2-O3 -37°; N1-N2-O3-C4 -123°; N2-O3-C4-C5 -19°; N1-N2-C10-O11 -157°; N2-C10-O12-H20 -9°	0.00
2	H13-N1-N2-O3 81°; N1-N2-O3-C4 -115°; N2-O3-C4-C5 -14°; N1-N2-C10-O11 -157°; N2-C10-O12-H20 -9°	0.03
3	H13-N1-N2-O3 111°; N1-N2-O3-C4 88°; N2-O3-C4-C5 11°; N1-N2-C10-O11 -28°; N2-C10-O12-H20 -11°	0.54
4	H13-N1-N2-O3 134°; N1-N2-O3-C4 -100°; N2-O3-C4-C5 -6°; N1-N2-C10-O11 20°; N2-C10-O12-H20 -176°	1.17